# Calculated bond dissociation enthalpy by substituent (isolated molecules, 298.15 K, ±0.02 eV)

{"substituent": "carbamoyl", "molecule": "NCc1cnc(C(N)=O)cn1", "product": "NCc1[c]nc(C(N)=O)cn1 + [H]", "bond_dissociation_enthalpy_ev": 4.674}
{"substituent": "methylthio", "molecule": "CSc1cnc(CN)cn1", "product": "CSc1cnc(CN)[c]n1 + [H]", "bond_dissociation_enthalpy_ev": 4.670}
{"substituent": "ethynyl", "molecule": "C#Cc1cnc(CN)cn1", "product": "C#Cc1cnc(CN)[c]n1 + [H]", "bond_dissociation_enthalpy_ev": 4.616}
{"substituent": "phenyl", "molecule": "NCc1cnc(-c2ccccc2)cn1", "product": "NCc1[c]nc(-c2ccccc2)cn1 + [H]", "bond_dissociation_enthalpy_ev": 4.632}
{"substituent": "carboxy", "molecule": "NCc1cnc(C(=O)O)cn1", "product": "NCc1[c]nc(C(=O)O)cn1 + [H]", "bond_dissociation_enthalpy_ev": 4.724}
{"substituent": "acetoxy", "molecule": "CC(=O)Oc1cnc(CN)cn1", "product": "CC(=O)Oc1cnc(CN)[c]n1 + [H]", "bond_dissociation_enthalpy_ev": 4.691}
{"substituent": "dimethylamino", "molecule": "CN(C)c1cnc(CN)cn1", "product": "CN(C)c1cnc(CN)[c]n1 + [H]", "bond_dissociation_enthalpy_ev": 4.624}
{"substituent": "methylsulfonyl", "molecule": "CS(=O)(=O)c1cnc(CN)cn1", "product": "CS(=O)(=O)c1cnc(CN)[c]n1 + [H]", "bond_dissociation_enthalpy_ev": 4.703}
{"substituent": "H", "molecule": "NCc1cnccn1", "product": "NCc1[c]nccn1 + [H]", "bond_dissociation_enthalpy_ev": 4.615}
{"substituent": "amino", "molecule": "NCc1cnc(N)cn1", "product": "NCc1[c]nc(N)cn1 + [H]", "bond_dissociation_enthalpy_ev": 4.633}
{"substituent": "isopropyl", "molecule": "CC(C)c1cnc(CN)cn1", "product": "CC(C)c1cnc(CN)[c]n1 + [H]", "bond_dissociation_enthalpy_ev": 4.598}
{"substituent": "benzyl", "molecule": "NCc1cnc(Cc2ccccc2)cn1", "product": "NCc1[c]nc(Cc2ccccc2)cn1 + [H]", "bond_dissociation_enthalpy_ev": 4.638}
{"substituent": "fluoro", "molecule": "NCc1cnc(F)cn1", "product": "NCc1[c]nc(F)cn1 + [H]", "bond_dissociation_enthalpy_ev": 4.682}
{"substituent": "bromo", "molecule": "NCc1cnc(Br)cn1", "product": "NCc1[c]nc(Br)cn1 + [H]", "bond_dissociation_enthalpy_ev": 4.659}
{"substituent": "methoxycarbonyl", "molecule": "COC(=O)c1cnc(CN)cn1", "product": "COC(=O)c1cnc(CN)[c]n1 + [H]", "bond_dissociation_enthalpy_ev": 4.642}
{"substituent": "cyclopropyl", "molecule": "NCc1cnc(C2CC2)cn1", "product": "NCc1[c]nc(C2CC2)cn1 + [H]", "bond_dissociation_enthalpy_ev": 4.636}
{"substituent": "formyl", "molecule": "NCc1cnc(C=O)cn1", "product": "NCc1[c]nc(C=O)cn1 + [H]", "bond_dissociation_enthalpy_ev": 4.647}
{"substituent": "acetyl", "molecule": "CC(=O)c1cnc(CN)cn1", "product": "CC(=O)c1cnc(CN)[c]n1 + [H]", "bond_dissociation_enthalpy_ev": 4.647}
{"substituent": "nitro", "molecule": "NCc1cnc([N+](=O)[O-])cn1", "product": "NCc1[c]nc([N+](=O)[O-])cn1 + [H]", "bond_dissociation_enthalpy_ev": 4.715}
{"substituent": "ethyl", "molecule": "CCc1cnc(CN)cn1", "product": "CCc1cnc(CN)[c]n1 + [H]", "bond_dissociation_enthalpy_ev": 4.601}